Reaction enthalpies from bond strengths, calculated (gas phase, 298.15 K, bond dissociation enthalpies in kJ/mol, machine-learned potential, ±2 kJ/mol)

CC(O)=Cc1ccc(N)cc1 + hydrogen ([H][H]) → CC=Cc1ccc(N)cc1 + water (O)
Broken: C-O in CC(O)=Cc1ccc(N)cc1 457.1, H-H in hydrogen ([H][H]) 435.4
Formed: C-H in CC=Cc1ccc(N)cc1 451.0, O-H in water (O) 496.4
ΔH = 892.5 - 947.4 = -54.9 kJ/mol

CC(C)(C)n1ccnc1 + ammonia (N) → CC(C)(C)N + imidazole (c1c[nH]cn1)
Broken: C-N in CC(C)(C)n1ccnc1 334.2, N-H in ammonia (N) 448.6
Formed: C-N in CC(C)(C)N 359.0, N-H in imidazole (c1c[nH]cn1) 402.7
ΔH = 782.8 - 761.7 = 21.1 kJ/mol

CCCN=C=N + hydrogen chloride (Cl) → N=C=NCCCl + methane (C)
Broken: C-C in CCCN=C=N 380.4, Cl-H in hydrogen chloride (Cl) 431.1
Formed: C-Cl in N=C=NCCCl 359.0, C-H in methane (C) 438.0
ΔH = 811.5 - 797.0 = 14.5 kJ/mol